Calculated positions (pm) and forces (nN, ±0.014), a distorted molecule. Atoms in the order of the SMILES, hydrogens last

# Cc1ccc(CSCC(C)C)cc1

Energy above the relaxed shape: 236 zJ

31
positions, forces
C 36.0 98.9 -439.6 -5.218 -3.420 0.128
C 4.6 21.1 -314.6 7.596 2.279 0.388
C 109.0 -0.2 -223.3 -0.332 -0.849 0.382
C 87.0 -80.2 -109.5 -0.279 1.229 -0.394
C -41.2 -130.3 -80.2 2.054 1.716 -2.823
C -59.6 -206.8 40.7 -2.223 -1.642 3.808
S -184.1 -124.5 160.3 2.105 -0.030 -1.652
C -98.9 37.0 172.1 -1.248 -2.383 6.692
C 36.2 32.3 249.4 -1.181 2.486 -2.337
C 20.1 -6.4 391.0 2.490 -0.927 4.328
C 104.1 173.4 234.0 -1.006 0.152 -2.354
C -141.8 -104.3 -176.0 3.839 -1.758 5.187
C -112.0 -32.1 -283.0 -7.209 0.581 -6.115
H -54.8 150.0 -466.1 -0.559 0.701 -0.650
H 110.1 166.7 -431.6 3.968 3.292 0.951
H 57.9 32.1 -520.5 0.342 -0.698 -0.777
H 206.2 42.7 -245.6 -0.016 -0.260 0.357
H 168.9 -97.1 -40.5 -0.088 -0.096 0.000
H -112.9 -300.6 21.7 0.508 -0.030 0.038
H 32.3 -227.9 100.2 -0.987 0.335 -1.171
H -79.7 76.5 81.1 0.053 2.051 -4.840
H -175.9 92.5 231.1 1.261 0.252 -0.960
H 97.9 -38.7 195.8 0.538 -0.446 0.022
H -42.5 68.5 450.0 1.283 -1.507 -1.208
H 130.2 -7.9 437.5 -3.861 0.014 -0.961
H -23.1 -110.1 405.4 0.660 2.001 -0.374
H 117.0 198.0 118.2 -0.238 -0.691 3.945
H 202.4 174.3 284.4 -0.680 0.163 -0.530
H 37.8 252.9 279.3 1.193 -1.254 -0.756
H -233.9 -144.4 -157.7 -3.846 -1.249 0.317
H -193.6 -20.3 -359.8 1.084 -0.008 1.358